Vibrations of COc1ccc([C@@H]2COOO2)cc1, C9H10O4 (calculated, gas phase, harmonic)

Harmonic vibrations (cm^-1): 37, 52, 78, 113, 176, 211, 239, 274, 339, 400, 410, 432, 464, 548, 575, 640, 684, 714, 741, 744, 782, 824, 837, 849, 889, 948, 970, 986, 1024, 1031, 1045, 1067, 1082, 1131, 1183, 1194, 1214, 1229, 1244, 1288, 1313, 1330, 1342, 1355, 1404, 1460, 1480, 1507, 1513, 1517, 1557, 1633, 1667, 3024, 3055, 3067, 3093, 3143, 3161, 3178, 3183, 3208, 3224
Zero-point energy: 4.904 eV
Entropy at 298.15 K (vibrations below 60 cm^-1 counted as 60): 443.3 J/(mol K)
Rotational constants (GHz): 2.860, 0.356, 0.341